## Vibrations, computed (gas phase, harmonic)

### CC(C)[C@]1(S(N)(=O)=O)CCC[C@@H](N)C1, C9H20N2O2S

Vibrational wavenumbers, cm⁻¹: 62, 92, 108, 138, 172, 189, 226, 230, 246, 257, 279, 284, 295, 319, 333, 342, 368, 399, 421, 436, 458, 474, 507, 526, 540, 591, 650, 680, 810, 827, 854, 875, 896, 908, 917, 936, 956, 980, 993, 999, 1049, 1082, 1091, 1104, 1114, 1128, 1144, 1176, 1191, 1206, 1218, 1237, 1278, 1304, 1317, 1328, 1344, 1358, 1368, 1380, 1386, 1391, 1411, 1417, 1428, 1432, 1489, 1491, 1494, 1505, 1508, 1511, 1521, 1529, 1592, 1656, 2971, 3025, 3037, 3044, 3045, 3048, 3052, 3057, 3072, 3088, 3105, 3112, 3114, 3119, 3138, 3143, 3491, 3536, 3577, 3649
Zero-point energy: 8.194 eV
Entropy at 298.15 K (vibrations below 60 cm^-1 counted as 60): 498.1 J/(mol K)
Rotational constants (GHz): 0.869, 0.501, 0.472

### CC(C)[C@]1(S(N)(=O)=O)CCCCS1, C8H17NO2S2

Vibrational wavenumbers, cm⁻¹: 78, 106, 136, 159, 193, 196, 221, 248, 251, 278, 292, 305, 318, 354, 368, 386, 394, 434, 466, 484, 490, 524, 559, 585, 658, 690, 773, 821, 850, 856, 886, 911, 939, 950, 979, 985, 1001, 1064, 1080, 1095, 1107, 1138, 1164, 1184, 1207, 1208, 1226, 1283, 1292, 1335, 1347, 1367, 1378, 1385, 1394, 1400, 1409, 1424, 1474, 1484, 1492, 1502, 1508, 1513, 1521, 1536, 1594, 3030, 3033, 3035, 3038, 3047, 3049, 3061, 3081, 3089, 3106, 3111, 3115, 3117, 3120, 3152, 3541, 3660
Zero-point energy: 6.981 eV
Entropy at 298.15 K (vibrations below 60 cm^-1 counted as 60): 475.9 J/(mol K)
Rotational constants (GHz): 0.898, 0.573, 0.520

### CC(C)[C@]1(S(N)(=O)=O)CCN[C@@H]1C(=O)Nc1ccccc1, C14H21N3O3S

Vibrational wavenumbers, cm⁻¹: 24, 30, 61, 74, 96, 108, 111, 156, 169, 187, 214, 224, 236, 257, 270, 285, 296, 307, 321, 346, 361, 369, 412, 421, 440, 455, 483, 514, 527, 538, 574, 594, 610, 625, 637, 698, 717, 736, 758, 768, 794, 823, 848, 872, 884, 899, 922, 923, 940, 954, 959, 981, 986, 1006, 1009, 1016, 1017, 1040, 1051, 1083, 1108, 1119, 1134, 1148, 1165, 1174, 1181, 1197, 1200, 1210, 1246, 1252, 1263, 1275, 1328, 1339, 1343, 1353, 1358, 1365, 1381, 1394, 1399, 1409, 1434, 1474, 1481, 1496, 1499, 1504, 1514, 1519, 1528, 1534, 1584, 1621, 1647, 1653, 1722, 3030, 3044, 3050, 3070, 3072, 3076, 3104, 3111, 3114, 3122, 3136, 3152, 3170, 3188, 3198, 3212, 3256, 3435, 3480, 3553, 3605
Zero-point energy: 9.593 eV
Entropy at 298.15 K (vibrations below 60 cm^-1 counted as 60): 598.9 J/(mol K)
Rotational constants (GHz): 0.598, 0.161, 0.153